# Conformers of CO[C@]1(NC(C)=O)CN[C@@H](Br)NC[C@@H]1C#CC(F)F (computed, gas phase, atoms numbered as in the SMILES, hydrogens last, from a machine-learned potential, ±0.4 kJ/mol)

conformer: shape | energy above the lowest (kJ/mol)
1: C1-O2-C3-N4 74°; O2-C3-N4-C5 166°; C3-N4-C5-C6 -162° | 0.00
2: C1-O2-C3-N4 73°; O2-C3-N4-C5 173°; C3-N4-C5-C6 -164° | 0.14
3: C1-O2-C3-N4 73°; O2-C3-N4-C5 172°; C3-N4-C5-C6 -164° | 0.16
4: C1-O2-C3-N4 73°; O2-C3-N4-C5 172°; C3-N4-C5-C6 -164° | 0.33
5: C1-O2-C3-N4 64°; O2-C3-N4-C5 -84°; C3-N4-C5-C6 174° | 10.40